# Conformers of CC(C)S/C(=N/O)c1ccc(F)c(Cc2nnn[nH]2)c1, computed (isolated molecules, atoms numbered as in the SMILES, hydrogens last, from a machine-learned potential, ±0.1 kcal/mol)

| conformer | shape | ΔE (kcal/mol) |
| --- | --- | --- |
| 1 | C1-C2-S4-C5 -74°; C2-S4-C5-N6 -7°; C5-N6-O7-H28 -174°; S4-C5-C8-C9 -55°; C11-C13-C14-C15 -106°; hydrogen bond N19-H···O7 2.19 Å | 0.00 |
| 2 | C1-C2-S4-C5 -73°; C2-S4-C5-N6 -10°; C5-N6-O7-H28 -177°; S4-C5-C8-C9 129°; C11-C13-C14-C15 76° | 0.70 |
| 3 | C1-C2-S4-C5 -164°; C2-S4-C5-N6 8°; C5-N6-O7-H28 176°; S4-C5-C8-C9 -128°; C11-C13-C14-C15 -75° | 0.71 |
| 4 | C1-C2-S4-C5 74°; C2-S4-C5-N6 7°; C5-N6-O7-H28 177°; S4-C5-C8-C9 51°; C11-C13-C14-C15 76° | 0.73 |
| 5 | C1-C2-S4-C5 76°; C2-S4-C5-N6 -2°; C5-N6-O7-H28 -177°; S4-C5-C8-C9 -51°; C11-C13-C14-C15 75° | 0.83 |